Conformers of CCC/C(=N/C)[S@@](C)=O, computed (isolated molecules, atoms numbered as in the SMILES, hydrogens last, machine-learned potential, ±0.4 kJ/mol):

conformer	shape	relative energy (kJ/mol)
1	C1-C2-C3-C4 180°; C2-C3-C4-N5 92°; C3-C4-S7-C8 -100°	0.0
2	C1-C2-C3-C4 -70°; C2-C3-C4-N5 -18°; C3-C4-S7-C8 -98°	0.8
3	C1-C2-C3-C4 180°; C2-C3-C4-N5 -2°; C3-C4-S7-C8 -99°	0.8
4	C1-C2-C3-C4 -64°; C2-C3-C4-N5 96°; C3-C4-S7-C8 -101°	2.0
5	C1-C2-C3-C4 62°; C2-C3-C4-N5 71°; C3-C4-S7-C8 -99°	2.5